Conformers of C=CC/C=C(\C)O (computed, isolated molecules, atoms numbered as in the SMILES, hydrogens last, ±0.004 eV)

{"conformer": "1", "shape": "C1-C2-C3-C4 -10°; C2-C3-C4-C5 105°; C4-C5-O7-H17 -2°", "relative_energy_ev": 0.000}
{"conformer": "2", "shape": "C1-C2-C3-C4 118°; C2-C3-C4-C5 114°; C4-C5-O7-H17 0°", "relative_energy_ev": 0.004}
{"conformer": "3", "shape": "C1-C2-C3-C4 125°; C2-C3-C4-C5 -104°; C4-C5-O7-H17 1°", "relative_energy_ev": 0.028}
{"conformer": "4", "shape": "C1-C2-C3-C4 8°; C2-C3-C4-C5 -101°; C4-C5-O7-H17 -178°", "relative_energy_ev": 0.068}